Conformers, computed (isolated molecules, atoms numbered as in the SMILES, hydrogens last, ±0.1 kcal/mol)

O=C(O)CC(=O)/C=C/CCO:

conformer,shape,ΔE (kcal/mol)
1,O1-C2-O3-H12 -1°; O1-C2-C4-C5 85°; C2-C4-C5-O6 108°; C4-C5-C7-C8 -8°; C7-C8-C9-C10 -108°; hydrogen bond O11-H···O1 2.14 Å,0.00
2,O1-C2-O3-H12 180°; O1-C2-C4-C5 179°; C2-C4-C5-O6 2°; C4-C5-C7-C8 1°; C7-C8-C9-C10 109°; hydrogen bond O3-H···O6 1.71 Å,1.43
3,O1-C2-O3-H12 -179°; O1-C2-C4-C5 178°; C2-C4-C5-O6 2°; C4-C5-C7-C8 -175°; C7-C8-C9-C10 -120°; hydrogen bond O3-H···O6 1.71 Å,1.47
4,O1-C2-O3-H12 179°; O1-C2-C4-C5 -177°; C2-C4-C5-O6 -3°; C4-C5-C7-C8 176°; C7-C8-C9-C10 -8°; hydrogen bond O3-H···O6 1.71 Å,1.63
5,O1-C2-O3-H12 180°; O1-C2-C4-C5 -178°; C2-C4-C5-O6 -2°; C4-C5-C7-C8 179°; C7-C8-C9-C10 -121°; hydrogen bond O3-H···O6 1.72 Å,1.84

CC(=O)Nc1cc(C(C)C)n[nH]1:

conformer,shape,ΔE (kcal/mol)
1,C1-C2-N4-C5 -179°; C2-N4-C5-C6 -180°; C6-C7-C8-C9 62°; hydrogen bond N12-H···O3 2.08 Å,0.00
2,C1-C2-N4-C5 178°; C2-N4-C5-C6 2°; C6-C7-C8-C9 62°,5.00
3,C1-C2-N4-C5 -177°; C2-N4-C5-C6 -1°; C6-C7-C8-C9 -118°,5.53
4,C1-C2-N4-C5 0°; C2-N4-C5-C6 1°; C6-C7-C8-C9 -62°,6.35
5,C1-C2-N4-C5 0°; C2-N4-C5-C6 0°; C6-C7-C8-C9 -119°,6.85

N[C@](O)(C[C@@H]1CO1)C(=O)O:

conformer,shape,ΔE (kcal/mol)
1,H11-N1-C2-O3 -24°; N1-C2-O3-H13 146°; N1-C2-C4-C5 -50°; C2-C4-C5-C6 145°; N1-C2-C8-O9 -159°; hydrogen bond O3-H···O9 2.18 Å; hydrogen bond O10-H···N1 1.93 Å,0.00
2,H11-N1-C2-O3 100°; N1-C2-O3-H13 18°; N1-C2-C4-C5 -53°; C2-C4-C5-C6 147°; N1-C2-C8-O9 44°; hydrogen bond O10-H···O3 1.91 Å,1.33
3,H11-N1-C2-O3 -38°; N1-C2-O3-H13 149°; N1-C2-C4-C5 -60°; C2-C4-C5-C6 -91°; N1-C2-C8-O9 -157°; hydrogen bond O3-H···O9 2.18 Å; hydrogen bond O10-H···N1 1.99 Å,1.41
4,H11-N1-C2-O3 78°; N1-C2-O3-H13 142°; N1-C2-C4-C5 64°; C2-C4-C5-C6 -101°; N1-C2-C8-O9 -151°; hydrogen bond O3-H···O9 2.11 Å; hydrogen bond O10-H···N1 2.02 Å,1.49
5,H11-N1-C2-O3 -43°; N1-C2-O3-H13 132°; N1-C2-C4-C5 -173°; C2-C4-C5-C6 153°; N1-C2-C8-O9 -143°; hydrogen bond O3-H···O9 2.03 Å; hydrogen bond O10-H···N1 2.08 Å,1.86

19
N[C@](O)(C[C@@H]1CO1)C(=O)O conformer 1, 0.00 kcal/mol
N -0.18 -1.73 -0.06
C 0.82 -0.74 0.26
O 1.67 -1.20 1.28
C 0.15 0.57 0.69
C -0.91 1.07 -0.24
C -2.08 1.77 0.27
O -2.18 0.40 -0.15
C 1.68 -0.48 -0.99
O 2.78 0.00 -0.91
O 1.09 -0.79 -2.14
H 0.15 -2.65 0.20
H -1.06 -1.55 0.40
H 2.54 -0.82 1.09
H 0.94 1.32 0.80
H -0.28 0.39 1.67
H -0.61 1.28 -1.27
H -2.61 2.47 -0.36
H -2.17 1.93 1.34
H 0.28 -1.26 -1.88

19
N[C@](O)(C[C@@H]1CO1)C(=O)O conformer 2, 1.33 kcal/mol
N 1.13 -1.10 0.93
C -0.07 -1.04 0.15
O -0.18 -2.21 -0.66
C -0.15 0.15 -0.81
C 0.10 1.47 -0.15
C 0.76 2.55 -0.88
O 1.48 1.78 0.09
C -1.28 -0.99 1.11
O -1.31 -0.30 2.09
O -2.31 -1.75 0.72
H 1.86 -0.53 0.52
H 0.96 -0.73 1.86
H 0.42 -2.85 -0.25
H -1.12 0.15 -1.31
H 0.62 -0.02 -1.57
H -0.55 1.73 0.68
H 1.05 2.39 -1.91
H 0.57 3.58 -0.59
H -1.99 -2.28 -0.03

19
N[C@](O)(C[C@@H]1CO1)C(=O)O conformer 3, 1.41 kcal/mol
N -1.86 -0.16 -0.55
C -0.53 0.25 -0.95
O -0.46 0.48 -2.33
C 0.49 -0.82 -0.55
C 0.55 -1.11 0.93
C 1.47 -0.38 1.80
O 1.76 -1.72 1.38
C -0.17 1.56 -0.23
O 0.67 2.30 -0.66
O -0.83 1.79 0.91
H -2.53 0.36 -1.09
H -2.00 -1.14 -0.75
H 0.20 1.17 -2.47
H 0.24 -1.73 -1.11
H 1.47 -0.49 -0.88
H -0.34 -1.53 1.38
H 2.11 0.38 1.36
H 1.24 -0.27 2.85
H -1.49 1.07 0.98

19
N[C@](O)(C[C@@H]1CO1)C(=O)O conformer 4, 1.49 kcal/mol
N -0.07 0.92 1.27
C -0.50 0.80 -0.11
O -1.89 0.60 -0.21
C 0.26 -0.35 -0.79
C -0.07 -1.68 -0.17
C 0.84 -2.33 0.78
O 0.77 -2.76 -0.57
C -0.14 2.10 -0.84
O -0.78 2.49 -1.78
O 0.95 2.72 -0.39
H -0.03 0.01 1.71
H -0.75 1.47 1.78
H -2.17 1.11 -0.98
H -0.04 -0.36 -1.84
H 1.33 -0.18 -0.74
H -1.12 -1.93 -0.12
H 1.76 -1.82 1.05
H 0.45 -3.03 1.51
H 1.19 2.26 0.44

CC(=O)O/C=C/C[N+](=O)[O-]:

conformer,shape,ΔE (kcal/mol)
1,C1-C2-O4-C5 -179°; C2-O4-C5-C6 180°; C5-C6-C7-N8 113°; C6-C7-N8-O9 -111°,0.00
2,C1-C2-O4-C5 -180°; C2-O4-C5-C6 180°; C5-C6-C7-N8 0°; C6-C7-N8-O9 -90°,2.39
3,C1-C2-O4-C5 -177°; C2-O4-C5-C6 7°; C5-C6-C7-N8 -109°; C6-C7-N8-O9 -76°,3.10
4,C1-C2-O4-C5 -180°; C2-O4-C5-C6 3°; C5-C6-C7-N8 3°; C6-C7-N8-O9 -88°,4.58
5,C1-C2-O4-C5 7°; C2-O4-C5-C6 -151°; C5-C6-C7-N8 -104°; C6-C7-N8-O9 -95°,6.96

17
CC(=O)O/C=C/C[N+](=O)[O-] conformer 1, 0.00 kcal/mol
C -2.65 -2.34 0.16
C -1.94 -1.19 -0.48
O -2.35 -0.50 -1.37
O -0.71 -1.01 0.10
C 0.05 0.03 -0.36
C 1.25 0.26 0.17
C 2.08 1.38 -0.33
N 2.21 2.42 0.75
O 1.64 3.49 0.58
O 2.86 2.11 1.74
H -2.76 -2.15 1.22
H -2.06 -3.24 0.04
H -3.62 -2.46 -0.31
H -0.39 0.60 -1.16
H 1.63 -0.35 0.97
H 3.11 1.07 -0.54
H 1.64 1.89 -1.18

17
CC(=O)O/C=C/C[N+](=O)[O-] conformer 2, 2.39 kcal/mol
C 0.72 3.37 -0.31
C 0.80 1.99 0.27
O 1.48 1.65 1.19
O -0.02 1.15 -0.42
C -0.06 -0.16 -0.01
C -0.85 -1.02 -0.65
C -0.98 -2.47 -0.31
N -0.11 -2.83 0.85
O 1.03 -3.20 0.60
O -0.59 -2.71 1.96
H 1.37 4.03 0.25
H -0.31 3.72 -0.27
H 1.02 3.35 -1.36
H 0.58 -0.40 0.83
H -1.44 -0.67 -1.48
H -0.66 -3.10 -1.14
H -2.00 -2.71 -0.01

17
CC(=O)O/C=C/C[N+](=O)[O-] conformer 3, 3.10 kcal/mol
C -0.71 1.66 -2.95
C -0.40 1.32 -1.52
O -0.71 1.96 -0.56
O 0.29 0.15 -1.48
C 0.65 -0.45 -0.30
C 0.32 -0.14 0.96
C 0.85 -1.00 2.06
N -0.29 -1.79 2.65
O -1.05 -1.19 3.39
O -0.38 -2.97 2.33
H -1.44 0.96 -3.33
H 0.19 1.58 -3.56
H -1.11 2.67 -2.99
H 1.29 -1.30 -0.52
H -0.31 0.69 1.21
H 1.57 -1.73 1.71
H 1.24 -0.41 2.88

17
CC(=O)O/C=C/C[N+](=O)[O-] conformer 4, 4.58 kcal/mol
C 2.59 -0.69 2.15
C 1.81 -0.20 0.97
O 2.26 0.37 0.01
O 0.50 -0.51 1.13
C -0.47 -0.19 0.20
C -0.34 0.38 -0.99
C -1.50 0.67 -1.89
N -2.80 0.31 -1.24
O -3.19 -0.84 -1.38
O -3.36 1.17 -0.59
H 2.53 -1.78 2.20
H 3.62 -0.38 2.05
H 2.16 -0.30 3.06
H -1.43 -0.49 0.60
H 0.63 0.68 -1.37
H -1.45 0.08 -2.80
H -1.57 1.73 -2.12

c1ccc(NC[C@H]2CC[C@H]3CCO[C@H]3C2)cc1:

conformer,shape,ΔE (kcal/mol)
1,C3-C4-N5-C6 165°; C4-N5-C6-C7 -170°; N5-C6-C7-C8 -62°; hydrogen bond N5-H···O13 1.95 Å,0.00
2,C3-C4-N5-C6 159°; C4-N5-C6-C7 -63°; N5-C6-C7-C8 174°; C6 on C7 equatorial; C11 on C10 axial; O13 on C14 equatorial,0.38
3,C3-C4-N5-C6 166°; C4-N5-C6-C7 88°; N5-C6-C7-C8 63°; C6 on C7 equatorial; C11 on C10 axial; O13 on C14 equatorial,0.68
4,C3-C4-N5-C6 -163°; C4-N5-C6-C7 174°; N5-C6-C7-C8 173°; C6 on C7 equatorial; C11 on C10 axial; O13 on C14 equatorial,0.94
5,C3-C4-N5-C6 162°; C4-N5-C6-C7 -173°; N5-C6-C7-C8 66°; C6 on C7 equatorial; C11 on C10 axial; O13 on C14 equatorial,1.01

c1ccc(NC[C@H]2CC[C@H]3CCO[C@@H]3C2)cc1:

conformer,shape,ΔE (kcal/mol)
1,C3-C4-N5-C6 159°; C4-N5-C6-C7 -63°; N5-C6-C7-C8 175°; C6 on C7 axial; C11 on C10 equatorial; O13 on C14 equatorial,0.00
2,C3-C4-N5-C6 163°; C4-N5-C6-C7 -171°; N5-C6-C7-C8 71°; C6 on C7 axial; C11 on C10 equatorial; O13 on C14 equatorial,0.44
3,C3-C4-N5-C6 148°; C4-N5-C6-C7 -89°; N5-C6-C7-C8 64°; C6 on C7 axial; C11 on C10 equatorial; O13 on C14 equatorial,0.69
4,C3-C4-N5-C6 25°; C4-N5-C6-C7 -111°; N5-C6-C7-C8 -57°; C6 on C7 axial; C11 on C10 equatorial; O13 on C14 equatorial,2.34
5,C3-C4-N5-C6 -155°; C4-N5-C6-C7 -114°; N5-C6-C7-C8 -57°; C6 on C7 axial; C11 on C10 equatorial; O13 on C14 equatorial,2.35